Conformers of CC(=O)N[C@@H](CC(N)=O)N=O, computed (gas phase, atoms numbered as in the SMILES, hydrogens last, ±0.1 kcal/mol)

conformer,shape,relative energy (kcal/mol)
1,C1-C2-N4-C5 167°; C2-N4-C5-C6 159°; N4-C5-C6-C7 61°; C5-C6-C7-N8 145°; C6-C7-N8-H19 -179°; hydrogen bond N4-H···O9 2.08 Å,0.00
2,C1-C2-N4-C5 169°; C2-N4-C5-C6 152°; N4-C5-C6-C7 59°; C5-C6-C7-N8 160°; C6-C7-N8-H19 -179°; hydrogen bond N4-H···O9 2.11 Å,0.05
3,C1-C2-N4-C5 169°; C2-N4-C5-C6 115°; N4-C5-C6-C7 -68°; C5-C6-C7-N8 -16°; C6-C7-N8-H19 178°; hydrogen bond N8-H···O3 1.94 Å,0.61
4,C1-C2-N4-C5 -173°; C2-N4-C5-C6 -44°; N4-C5-C6-C7 -56°; C5-C6-C7-N8 110°; C6-C7-N8-H19 -17°; hydrogen bond N8-H···O3 2.21 Å,3.33
5,C1-C2-N4-C5 174°; C2-N4-C5-C6 73°; N4-C5-C6-C7 -169°; C5-C6-C7-N8 -151°; C6-C7-N8-H19 -174°,3.77